A distorted molecule, calculated positions (bohr) and forces (hartree/bohr, ±0.00018). Atoms in the order of the SMILES, hydrogens last

Cc1ccc(CCCCCO)cc1

Energy above the relaxed shape: 0.0689 hartree

atom x y z Fx Fy Fz
C1 7.088 -4.605 1.370 0.0400 -0.0213 0.0161
C2 5.291 -2.693 0.300 0.0651 0.0209 0.0532
C3 3.825 -3.214 -1.628 -0.0775 -0.0245 -0.0624
C4 2.072 -1.370 -2.659 0.0171 -0.0289 -0.0239
C5 2.101 1.120 -1.890 0.0379 -0.0254 0.0640
C6 0.300 2.994 -2.754 -0.0054 0.0157 0.0188
C7 -1.867 3.697 -0.894 0.0125 -0.0038 -0.0601
C8 -3.398 1.398 -0.426 -0.0718 -0.0014 -0.0182
C9 -5.733 2.084 1.323 0.0550 -0.0381 0.0009
C10 -7.309 -0.286 1.897 -0.0425 0.0754 0.0270
O11 -6.235 -2.133 3.331 0.0094 -0.0103 0.0184
C12 3.802 1.684 0.233 0.0113 -0.0582 -0.0191
C13 5.475 -0.203 1.283 -0.1001 0.0109 -0.0938
H14 9.177 -4.529 0.516 -0.0468 0.0030 0.0169
H15 7.284 -4.354 3.500 -0.0002 -0.0016 -0.0274
H16 6.445 -6.595 1.103 0.0028 0.0158 -0.0013
H17 3.631 -5.250 -2.296 0.0058 0.0310 0.0060
H18 0.933 -2.021 -4.345 0.0091 0.0116 0.0240
H19 1.332 4.656 -3.156 0.0094 0.0224 -0.0101
H20 -0.420 2.230 -4.422 -0.0205 -0.0033 -0.0314
H21 -1.039 4.529 0.714 0.0056 0.0059 0.0262
H22 -2.920 5.192 -1.911 -0.0014 -0.0069 0.0093
H23 -2.231 -0.011 0.414 0.0072 -0.0155 0.0054
H24 -4.400 0.553 -2.314 0.0328 0.0194 0.0391
H25 -6.706 3.524 0.319 -0.0182 0.0107 -0.0035
H26 -4.877 2.847 3.057 -0.0099 0.0003 -0.0011
H27 -8.056 -0.978 0.208 -0.0128 -0.0145 -0.0321
H28 -8.946 0.533 3.009 0.0122 -0.0175 -0.0101
H29 -4.801 -2.617 2.398 0.0202 -0.0139 -0.0037
H30 3.819 3.527 0.961 0.0015 0.0241 0.0095
H31 6.618 0.242 2.686 0.0522 0.0183 0.0636